Isomers of C10H13ClO3 (calculated, isolated molecules, 298.15 K, ±3 kJ/mol)

isomer: enthalpy above the lowest of these (kJ/mol)
OCCC(O)(O)Cc1ccc(Cl)cc1: 0.0
CO[C@@](O)(CCCl)Oc1ccccc1: 58.5
COc1ccc([C@@](O)(CCl)OC)cc1: 88.4